Bond dissociation enthalpy by substituent (computed, isolated molecules, 298.15 K, machine-learned potential, ±0.02 eV)

substituent: molecule; product; bond dissociation enthalpy (eV)
- formyl: C=CCCC=O; [CH2]C=C + [CH2]C=O; 2.956
- mercapto: C=CCCS; [CH2]C=C + [CH2]S; 3.001
- ethyl: C=CCCCC; [CH2]C=C + [CH2]CC; 3.229
- H: C=CCC; [CH2]C=C + [CH3]; 3.250
- fluoromethyl: C=CCCCF; [CH2]C=C + [CH2]CF; 3.290

- methyl: CCC(C)(N)O; CCC(C)(N)[O] + [H]; 4.540
- 4-pyridyl: CC(N)(O)Cc1ccncc1; CC(N)([O])Cc1ccncc1 + [H]; 4.556
- phenyl: CC(N)(O)Cc1ccccc1; CC(N)([O])Cc1ccccc1 + [H]; 4.594
- cyano: CC(N)(O)CC#N; CC(N)([O])CC#N + [H]; 4.632
- hydroxy: CC(N)(O)CO; CC(N)([O])CO + [H]; 4.647

- fluoro: O=C(OCF)OCF; O=[C]OCF + [O]CF; 4.192
- methoxymethyl: COCCOC(=O)OCF; COCCO[C]=O + [O]CF; 4.193
- H: COC(=O)OCF; CO[C]=O + [O]CF; 4.215
- hydroxymethyl: O=C(OCF)OCCO; O=[C]OCCO + [O]CF; 4.218
- 4-nitrophenyl: O=C(OCF)OCc1ccc([N+](=O)[O-])cc1; O=[C]OCc1ccc([N+](=O)[O-])cc1 + [O]CF; 4.221